Calculated vibrations (isolated molecules, harmonic)

COc1ccc(/C=C/[C@H]2C[C@H]2[SiH3])cc1, C12H16OSi:

Vibrational wavenumbers, cm⁻¹: 16, 33, 48, 90, 103, 115, 161, 196, 206, 243, 248, 268, 348, 380, 420, 438, 459, 507, 535, 582, 596, 648, 676, 716, 735, 775, 809, 819, 835, 853, 867, 880, 919, 945, 947, 964, 969, 975, 989, 1013, 1029, 1037, 1082, 1084, 1122, 1130, 1135, 1183, 1196, 1212, 1215, 1238, 1282, 1311, 1315, 1333, 1345, 1361, 1415, 1454, 1480, 1498, 1506, 1518, 1554, 1623, 1660, 1703, 2239, 2242, 2256, 3022, 3090, 3137, 3141, 3142, 3150, 3152, 3158, 3174, 3187, 3206, 3220, 3230
Zero-point energy: 6.639 eV
Entropy at 298.15 K (vibrations below 60 cm^-1 counted as 60): 507.4 J/(mol K)
Rotational constants (GHz): 1.715, 0.218, 0.211

COc1ccc(/C=C\[C@H]2C[C@@H]2[SiH3])cc1, C12H16OSi:

Vibrational wavenumbers, cm⁻¹: 25, 32, 64, 89, 110, 126, 163, 183, 218, 253, 270, 292, 331, 347, 418, 429, 490, 518, 551, 606, 628, 654, 674, 716, 734, 745, 777, 826, 834, 855, 871, 891, 926, 951, 954, 962, 969, 980, 986, 987, 1030, 1071, 1075, 1083, 1123, 1128, 1154, 1183, 1196, 1212, 1222, 1228, 1266, 1280, 1294, 1334, 1337, 1366, 1444, 1463, 1480, 1496, 1506, 1518, 1555, 1619, 1660, 1690, 2240, 2242, 2246, 3020, 3088, 3133, 3136, 3147, 3158, 3160, 3166, 3176, 3189, 3206, 3221, 3224
Zero-point energy: 6.646 eV
Entropy at 298.15 K (vibrations below 60 cm^-1 counted as 60): 504.6 J/(mol K)
Rotational constants (GHz): 1.164, 0.275, 0.233

CP(C)[C@H]1C[C@@H]1/C=C/C(C)(C)C, C11H21P:

Vibrational wavenumbers, cm⁻¹: 25, 44, 56, 80, 131, 146, 187, 194, 199, 230, 237, 260, 278, 296, 303, 317, 346, 354, 364, 397, 466, 491, 534, 680, 712, 728, 770, 822, 838, 862, 870, 896, 917, 940, 945, 957, 960, 961, 966, 990, 993, 1050, 1051, 1066, 1095, 1116, 1174, 1217, 1243, 1245, 1264, 1308, 1314, 1316, 1329, 1335, 1396, 1399, 1415, 1428, 1465, 1468, 1477, 1480, 1486, 1489, 1491, 1494, 1509, 1510, 1526, 1717, 3023, 3023, 3025, 3025, 3030, 3098, 3101, 3105, 3106, 3109, 3110, 3111, 3111, 3112, 3113, 3126, 3127, 3135, 3142, 3153, 3227
Zero-point energy: 7.980 eV
Entropy at 298.15 K (vibrations below 60 cm^-1 counted as 60): 520.8 J/(mol K)
Rotational constants (GHz): 1.757, 0.294, 0.276